## Bond lengths and angles of C=CC1CCN(S(C)(=O)=O)CC1, computed (gas phase, atoms numbered as in the SMILES, hydrogens last)

bond	length (Å)
C1=C2	1.332
C2-C3	1.496
C3-C4	1.530
C4-C5	1.520
C5-N6	1.464
N6-S7	1.636
S7-C8	1.769
S7=O9	1.427
S7=O10	1.427
N6-C11	1.464
C11-C12	1.520
C12-C3	1.530
C1-H13	1.080
C1-H14	1.083
C2-H15	1.086
C3-H16	1.096
C4-H17	1.091
C4-H18	1.092
C5-H19	1.086
C5-H20	1.100
C8-H21	1.087
C8-H22	1.087
C8-H23	1.087
C11-H24	1.086
C11-H25	1.100
C12-H26	1.092
C12-H27	1.091

angle	value (degrees)
C1-C2-C3	124.7
C2-C3-C4	111.2
C2-C3-C12	111.1
C4-C3-C12	109.3
C3-C4-C5	111.4
C4-C5-N6	109.3
C5-N6-S7	117.2
C5-N6-C11	113.6
S7-N6-C11	117.2
N6-S7-C8	105.9
N6-S7-O9	107.1
N6-S7-O10	107.1
C8-S7-O9	107.2
C8-S7-O10	107.3